Conformers (calculated, isolated molecules, atoms numbered as in the SMILES, hydrogens last, ±0.4 kJ/mol)

**O=C(O)c1cc2cccc(F)c2[nH]1**

conformer: shape | relative energy (kJ/mol)
1: O1-C2-O3-H14 0°; O1-C2-C4-C5 180° | 0.0
2: O1-C2-O3-H14 0°; O1-C2-C4-C5 0° | 4.9
3: O1-C2-O3-H14 180°; O1-C2-C4-C5 -180° | 19.1

**OCCc1nccnc1/C=C/c1nnns1**

1: H17-O1-C2-C3 67°; O1-C2-C3-C4 -66°; C2-C3-C4-N5 9°; N8-C9-C10-C11 -2°; C10-C11-C12-N13 0°; hydrogen bond O1-H···N5 2.13 Å | 0.0
2: H17-O1-C2-C3 -173°; O1-C2-C3-C4 68°; C2-C3-C4-N5 87°; N8-C9-C10-C11 7°; C10-C11-C12-N13 -178° | 4.9
3: H17-O1-C2-C3 177°; O1-C2-C3-C4 -65°; C2-C3-C4-N5 -86°; N8-C9-C10-C11 -5°; C10-C11-C12-N13 4° | 6.2
4: H17-O1-C2-C3 -180°; O1-C2-C3-C4 180°; C2-C3-C4-N5 0°; N8-C9-C10-C11 0°; C10-C11-C12-N13 0° | 11.2

**OCCc1nccnc1/C=C\c1nnns1**

1: H17-O1-C2-C3 -68°; O1-C2-C3-C4 67°; C2-C3-C4-N5 -7°; N8-C9-C10-C11 3°; C10-C11-C12-N13 178°; hydrogen bond O1-H···N5 2.15 Å | 0.0
2: H17-O1-C2-C3 75°; O1-C2-C3-C4 -70°; C2-C3-C4-N5 -83°; N8-C9-C10-C11 54°; C10-C11-C12-N13 42°; hydrogen bond O1-H···N13 2.11 Å | 12.4
3: H17-O1-C2-C3 -66°; O1-C2-C3-C4 67°; C2-C3-C4-N5 -11°; N8-C9-C10-C11 39°; C10-C11-C12-N13 53°; hydrogen bond O1-H···N5 2.12 Å | 18.1
4: H17-O1-C2-C3 56°; O1-C2-C3-C4 -73°; C2-C3-C4-N5 38°; N8-C9-C10-C11 -114°; C10-C11-C12-N13 -5°; hydrogen bond O1-H···N5 2.07 Å | 19.2

**OB(O)c1cc(-c2ccncc2)[nH]n1**

1: H15-O1-B2-O3 180°; O1-B2-O3-H16 0°; O1-B2-C4-C5 180°; C5-C6-C7-C8 24° | 0.0
2: H15-O1-B2-O3 180°; O1-B2-O3-H16 -180°; O1-B2-C4-C5 -179°; C5-C6-C7-C8 24° | 12.0
3: H15-O1-B2-O3 0°; O1-B2-O3-H16 -180°; O1-B2-C4-C5 -179°; C5-C6-C7-C8 25° | 20.7

**O=C(CCF)OP(=O)(O)O**

1: O1-C2-C3-C4 -22°; C2-C3-C4-F5 -71°; O1-C2-O6-P7 -13°; C2-O6-P7-O8 -78°; O6-P7-O9-H15 114°; hydrogen bond O10-H···O1 2.02 Å | 0.0
2: O1-C2-C3-C4 -133°; C2-C3-C4-F5 59°; O1-C2-O6-P7 10°; C2-O6-P7-O8 -168°; O6-P7-O9-H15 42°; hydrogen bond O9-H···O1 1.90 Å | 0.9
3: O1-C2-C3-C4 23°; C2-C3-C4-F5 69°; O1-C2-O6-P7 7°; C2-O6-P7-O8 -167°; O6-P7-O9-H15 107°; hydrogen bond O10-H···O1 1.90 Å | 1.1
4: O1-C2-C3-C4 0°; C2-C3-C4-F5 -180°; O1-C2-O6-P7 -12°; C2-O6-P7-O8 -77°; O6-P7-O9-H15 -58°; hydrogen bond O9-H···O1 2.05 Å | 1.3
5: O1-C2-C3-C4 127°; C2-C3-C4-F5 -60°; O1-C2-O6-P7 5°; C2-O6-P7-O8 -168°; O6-P7-O9-H15 109°; hydrogen bond O10-H···O1 1.92 Å | 2.1

**[SiH3][C@@H]1CC[C@H]1c1ccncc1**

1: C4-C5-C6-C7 -130° | 0.0
2: C4-C5-C6-C7 142° | 0.5
3: C4-C5-C6-C7 42° | 4.8